Vibrations of CC(C)c1cc(C(=O)N[C@@H]2C[C@H](F)N2C(N)=O)co1, C12H16FN3O3, calculated (isolated molecules, harmonic)

Frequencies (harmonic, cm-1): 23, 25, 38, 52, 73, 96, 101, 122, 150, 164, 180, 214, 225, 233, 261, 304, 308, 331, 393, 406, 416, 426, 457, 479, 494, 549, 566, 604, 626, 656, 660, 706, 709, 769, 783, 800, 813, 834, 845, 891, 921, 936, 952, 970, 976, 990, 1044, 1063, 1092, 1116, 1126, 1140, 1141, 1170, 1177, 1189, 1195, 1210, 1238, 1267, 1270, 1280, 1322, 1340, 1346, 1350, 1393, 1398, 1404, 1414, 1423, 1426, 1482, 1495, 1500, 1510, 1518, 1546, 1604, 1653, 1661, 1716, 1775, 3040, 3041, 3052, 3098, 3109, 3119, 3122, 3123, 3125, 3130, 3170, 3249, 3294, 3476, 3628, 3708
Zero-point energy: 177.3 kcal/mol
Entropy at 298.15 K (vibrations below 60 cm^-1 counted as 60): 585.6 J/(mol K)
Rotational constants (GHz): 0.816, 0.152, 0.141